Calculated proton affinities (isolated molecules, 298.15 K, machine-learned potential, ±3 kJ/mol):

NC(=O)c1cccc(S(=O)(=O)NCS)c1

ion formed	atom	proton affinity (kJ/mol)
NC(=[OH+])c1cccc(S(=O)(=O)NCS)c1	O	872.6
NC(=O)c1cccc(S(=O)(=O)NC[SH2+])c1	S	816.7
NC(=O)c1cccc(S(=O)(=[OH+])NCS)c1	O	816.4

NCCNS(=O)(=O)c1cccc(C(F)(F)F)c1

ion formed	atom	proton affinity (kJ/mol)
[NH3+]CCNS(=O)(=O)c1cccc(C(F)(F)F)c1	N	937.0

NCCNS(=O)(=O)c1cccc(C(N)=O)c1

ion formed	atom	proton affinity (kJ/mol)
NC(=O)c1cccc(S(=O)(=O)NCC[NH3+])c1	N	968.8
NCCNS(=O)(=O)c1cccc(C(N)=[OH+])c1	O	896.5

NCCNS(=O)(=O)c1cccc(C=O)c1

ion formed	atom	proton affinity (kJ/mol)
[NH3+]CCNS(=O)(=O)c1cccc(C=O)c1	N	944.3
NCCNS(=O)(=O)c1cccc(C=[OH+])c1	O	824.7

NCCNS(=O)(=O)c1cccc(Cl)c1

ion formed	atom	proton affinity (kJ/mol)
[NH3+]CCNS(=O)(=O)c1cccc(Cl)c1	N	940.1

NCCNS(=O)(=O)c1cccc(F)c1

ion formed	atom	proton affinity (kJ/mol)
[NH3+]CCNS(=O)(=O)c1cccc(F)c1	N	941.0

NCNS(=O)(=O)c1cccc(-c2ccccc2)c1

ion formed	atom	proton affinity (kJ/mol)
[NH3+]CNS(=O)(=O)c1cccc(-c2ccccc2)c1	N	929.8

NCNS(=O)(=O)c1cccc(Br)c1

ion formed	atom	proton affinity (kJ/mol)
[NH3+]CNS(=O)(=O)c1cccc(Br)c1	N	916.2